## Computed reaction enthalpies from bond strengths (gas phase, 298.15 K, bond dissociation enthalpies in kcal/mol, from a machine-learned potential, ±0.6 kcal/mol)

NC(=O)C1CC(C(N)=O)C(=O)O1 + OO (hydrogen peroxide) → NC(=O)O + NC(=O)C1CC(O)OC1=O: ΔH -75.4 kcal/mol
  broken: C-C in NC(=O)C1CC(C(N)=O)C(=O)O1 86.1, O-O in OO (hydrogen peroxide) 50.1
  formed: C-O in NC(=O)O 109.2, C-O in NC(=O)C1CC(O)OC1=O 102.4

NC(=O)C1CC(C=O)C(=O)O1 + CCl (chloromethane) → CC(=O)C1CC(C(N)=O)OC1=O + Cl (hydrogen chloride): ΔH -15.8 kcal/mol
  broken: C-H in NC(=O)C1CC(C=O)C(=O)O1 92.1, C-Cl in CCl (chloromethane) 83.6
  formed: C-C in CC(=O)C1CC(C(N)=O)OC1=O 88.5, H-Cl in Cl (hydrogen chloride) 103.0

NC(=O)C1CC(Cc2ccccc2)OC1=O + Cl (hydrogen chloride) → NC(=O)C1CC(Cl)OC1=O + Cc1ccccc1 (toluene): ΔH 10.1 kcal/mol
  broken: C-C in NC(=O)C1CC(Cc2ccccc2)OC1=O 80.0, Cl-H in Cl (hydrogen chloride) 103.0
  formed: C-Cl in NC(=O)C1CC(Cl)OC1=O 83.4, C-H in Cc1ccccc1 (toluene) 89.5